Reaction enthalpies from bond strengths, calculated (gas phase, 298.15 K, bond dissociation enthalpies in kJ/mol, from a machine-learned potential, ±1.8 kJ/mol)

SC=C=CCS + N -> NS + CC=C=CS: ΔH 56.6 kJ/mol
  broken: S-C in SC=C=CCS 256.4, N-H in N 448.6
  formed: S-N in NS 278.6, C-H in CC=C=CS 369.8